Bonds broken and formed (calculated, gas phase, 298.15 K, bond dissociation enthalpies in kJ/mol, machine-learned potential, ±2 kJ/mol)

CCN1CC(C(C)=O)CC1=O + [H][H] (hydrogen) → C (methane) + CC(=O)C1CC(=O)N(C)C1: ΔH -46 kJ/mol
  broken: C-C in CCN1CC(C(C)=O)CC1=O 347, H-H in [H][H] (hydrogen) 435
  formed: C-H in C (methane) 438, C-H in CC(=O)C1CC(=O)N(C)C1 390

OC1CCN(O)CC1 + N (ammonia) → NN1CCC(O)CC1 + O (water): ΔH -50 kJ/mol
  broken: N-O in OC1CCN(O)CC1 265, N-H in N (ammonia) 449
  formed: N-N in NN1CCC(O)CC1 268, O-H in O (water) 496

Clc1nc(Cc2ccccc2)c[nH]1 + CCl (chloromethane) → CCc1c[nH]c(Cl)n1 + Clc1ccccc1 (chlorobenzene): ΔH -2 kJ/mol
  broken: C-C in Clc1nc(Cc2ccccc2)c[nH]1 383, C-Cl in CCl (chloromethane) 350
  formed: C-C in CCc1c[nH]c(Cl)n1 330, C-Cl in Clc1ccccc1 (chlorobenzene) 405